Electron affinities of radicals, computed (isolated molecules, 298.15 K, ±0.5 kcal/mol)

radical,anion,electron affinity (kcal/mol)
CC(=O)COC(=O)[CH]N,CC(=O)COC(=O)[CH-]N,32.5
CC(=O)COC(=O)C[NH],CC(=O)COC(=O)C[NH-],34.8
C=CCOC(=O)[CH]S,C=CCOC(=O)[CH-]S,40.5
CC#C[CH]C(=O)OC,CC#C[CH-]C(=O)OC,41.1
C=CCOC(=O)[CH]SC,C=CCOC(=O)[CH-]SC,42.3
CC(=O)[CH]OC(=O)CN,CC(=O)[CH-]OC(=O)CN,45.5
CC(C)[CH]C(=O)OCF,CC(C)[CH-]C(=O)OCF,46.4
CC(=O)COC(=O)[CH]S,CC(=O)COC(=O)[CH-]S,48.1
CC(=O)[CH]OC(=O)CS,CC(=O)[CH-]OC(=O)CS,48.6
[CH2]C(=O)CC(=O)OCS,[CH2-]C(=O)CC(=O)OCS,50.4
[CH2]C(=O)CC(=O)OCO,[CH2-]C(=O)CC(=O)OCO,52.5
[CH2]C(=O)COC(=O)CS,[CH2-]C(=O)COC(=O)CS,53.8
[CH2]C(=O)COC(=O)CN,[CH2-]C(=O)COC(=O)CN,54.1
C=CCOC(=O)C[S],C=CCOC(=O)C[S-],55.9
CC(=O)CC(=O)OC[S],CC(=O)CC(=O)OC[S-],63.0
CC(=O)COC(=O)C[S],CC(=O)COC(=O)C[S-],63.3
CC(=O)[CH]C(=O)OCS,CC(=O)[CH-]C(=O)OCS,66.5
CC(=O)[CH]C(=O)OCO,CC(=O)[CH-]C(=O)OCO,70.7